# Calculated interaction energies (gas phase, molecules kept rigid in the shapes that they have in contact, zero with the same shapes far apart, machine-learned potential, ±0.1 kcal/mol)

## O (water) and OCCO (ethylene glycol), H···O

distance (Å)	energy (kcal/mol)
1.50	-2.1
1.70	-6.3
1.90	-7.2
2.10	-6.7
2.30	-5.8
2.60	-4.4
2.90	-3.2
3.40	-2.0
3.90	-1.2
4.90	-0.6
5.90	-0.3
7.90	-0.1

## C1CCOC1 (tetrahydrofuran) and O=c1cccc[nH]1 (2-pyridone), O···H

distance (Å)	energy (kcal/mol)
1.39	-3.8
1.59	-10.4
1.79	-11.9
1.99	-11.1
2.19	-9.6
2.49	-7.3
2.79	-5.4
3.29	-3.2
3.79	-2.0
4.79	-0.9
5.79	-0.5
7.79	-0.2

## ClCOCBr and c1cc[nH]c1 (pyrrole), Br···N

distance (Å)	energy (kcal/mol)
3.28	-4.0
3.48	-5.9
3.68	-6.3
3.88	-6.0
4.08	-5.4
4.38	-4.4
4.68	-3.4
5.18	-2.2
5.68	-1.4
6.68	-0.5
7.68	-0.2
9.68	0.0

## CCOC(C)=S and C1CCOC1 (tetrahydrofuran), S···C

distance (Å)	energy (kcal/mol)
3.39	-5.9
3.59	-7.8
3.79	-8.3
3.99	-8.0
4.19	-7.3
4.49	-6.1
4.79	-5.0
5.29	-3.4
5.79	-2.3
6.79	-1.2
7.79	-0.6
9.79	-0.3

## CO (methanol) and COC (dimethyl ether), H···O

distance (Å)	energy (kcal/mol)
1.48	-1.2
1.68	-5.2
1.88	-6.1
2.08	-5.7
2.28	-4.8
2.58	-3.6
2.88	-2.6
3.38	-1.6
3.88	-1.0
4.88	-0.5
5.88	-0.2
7.88	-0.1

## Nc1ccccc1 (aniline) and CP (methylphosphine), C···P

distance (Å)	energy (kcal/mol)
3.38	-1.6
3.58	-3.4
3.78	-3.8
3.98	-3.6
4.18	-3.2
4.48	-2.4
4.78	-1.8
5.28	-1.0
5.78	-0.6
6.78	-0.2
7.78	-0.1
9.78	0.0